**Geometry, calculated (isolated molecules, Å, at the energy minimum)**

21
C5H13NOSi
H -1.4683 -0.3827 0.0722
C -0.6070 0.1065 0.5158
H -2.8032 2.7983 1.9926
C 1.7188 -0.1860 1.1410
H 0.6330 0.0413 -1.8914
H -0.3402 -1.3225 -2.4838
H 0.1889 1.8753 1.3209
O 1.2795 -1.8465 -1.2991
C 0.5377 -1.9426 -0.1057
C 0.6757 -0.9897 -2.2486
H 2.4422 -0.9921 1.2267
N 0.4724 -0.7278 0.6510
C -0.6871 1.4006 0.8943
H 2.1250 0.5746 0.4683
H -0.4885 -2.2582 -0.3173
H -3.2463 1.4498 0.0555
H 1.2838 -1.0342 -3.1466
Si -2.2529 2.3379 0.6993
H 1.0469 -2.7082 0.4759
H -2.0795 3.5416 -0.1426
H 1.5689 0.2646 2.1216

Structure: COCN(C)/C=C/[SiH3]

21
C5H13NOSi
H -2.8034 0.4366 -0.4938
C -1.9521 0.1746 0.1258
H 1.1700 0.2087 -2.8877
H -0.8603 1.4291 -1.1522
C 0.7393 -0.1198 1.3769
H -3.7880 -1.3931 1.2815
H 1.7304 0.1206 1.7551
Si -2.3896 -0.9748 1.5042
C 1.5174 -0.4970 -2.1266
H -1.5543 -2.1927 1.5589
H 0.6509 -1.0063 -1.6998
O 2.2757 0.1659 -1.1337
H -2.3206 -0.3456 2.8426
H 0.0201 0.0313 2.1802
C 1.5596 1.2044 -0.5072
C -0.8161 0.7871 -0.2787
H 1.1917 1.9184 -1.2501
H 2.1730 -1.2278 -2.5895
N 0.4395 0.7629 0.2713
H 0.7303 -1.1702 1.0803
H 2.2863 1.6880 0.1426

Structure: COCN(C)/C=C\[SiH3]

17
C5H8ClNO2
C 1.0054 0.4428 -0.3656
H -0.4897 0.9311 -1.9120
O 3.2814 0.5175 -0.9474
H -2.9804 -1.3852 0.7860
N -1.4817 0.4803 -0.2198
H -0.4319 0.0674 1.6121
C -2.0258 -1.3267 1.2991
C -1.4297 0.0581 1.1661
H 1.2213 1.1018 0.4776
H 3.8860 0.7059 -1.6762
C -0.4025 0.6328 -0.8719
H -2.0634 0.7386 1.7385
C 2.0372 0.7133 -1.4266
H 1.1552 -0.5746 -0.0003
H -2.1404 -1.6049 2.3420
Cl -0.9631 -2.5583 0.5554
O 1.8222 1.0600 -2.5568

Structure: O=C(O)C/C=N\CCCl

24
C6H11ClN2O4
C 0.8365 -0.0550 -0.0263
C -0.1901 0.1412 1.0894
H -2.1976 0.4556 -1.2851
O -0.6664 2.4570 1.0276
H -3.0030 -2.0252 -0.0236
Cl 0.6579 -0.1112 -2.7728
C -1.3711 -0.1379 -0.8900
H -0.0418 1.5022 -1.2432
H -0.0435 -0.4752 1.9699
C -2.7511 -2.0036 -1.0833
H 2.5653 0.4701 2.1396
O -1.4588 -1.4521 -1.2886
H -3.5029 -1.4243 -1.6240
O -1.4463 -0.0344 0.5397
H 3.8842 0.2822 1.2104
H 2.7518 0.4334 -0.7653
C 0.0116 0.4166 -1.2168
C 2.1805 0.6287 0.1417
N 2.9008 0.0626 1.2762
O 0.6515 1.7260 2.5893
H 2.0384 1.7150 0.2020
H 0.9958 -1.1307 -0.1122
H -2.7219 -3.0145 -1.4751
N -0.0795 1.5735 1.6207

Structure: CO[C@H]1O[C@H]([N+](=O)[O-])[C@H](CN)[C@H]1Cl

30
C11H10FN5OS2
C -2.3619 0.2121 3.0527
H -0.6594 0.9798 -1.0042
C -0.4301 0.7401 1.7069
C 0.4391 -2.8789 -2.0183
N 2.6318 1.1950 -3.3078
O 2.0595 -1.1676 0.0179
H -3.0649 1.7748 4.3454
C 1.5451 -0.5443 -2.0660
H 1.1210 -1.2914 1.7637
S -1.9135 -2.4561 -1.8909
C 1.1804 -0.6525 0.8844
F 1.5846 -3.5308 -2.0801
H -1.4605 -1.1407 1.6412
S -1.5652 0.5622 -1.9153
H 2.5978 1.6794 -2.4147
C -2.3282 1.4841 3.6107
C 0.3919 -1.4613 -2.0210
N -0.6759 -3.5418 -1.9753
C -0.4084 2.0236 2.2518
H -1.3206 3.3807 3.6314
C -1.4190 -0.1615 2.1007
H 0.3523 2.7183 1.9244
H 0.9235 0.2249 -3.8217
C -0.9222 -1.0622 -1.9570
H -3.1278 -0.4905 3.3493
C -1.3488 2.3874 3.2063
N 2.3593 -0.3112 -1.0920
N 0.5130 0.4091 0.7036
H 3.5664 0.8117 -3.3793
N 1.7407 0.1077 -3.2469

Structure: NN/C(=N/O/C=N/c1ccccc1)c1c(F)nsc1S

28
C10H14N2OS
H -0.2559 -0.4057 -1.5291
H 3.5928 -3.1263 0.8313
C 1.5331 -1.6144 1.2104
H -3.9483 0.7914 -0.7164
N -2.5955 0.8158 0.9527
C -1.2182 -0.1538 -1.9680
H -0.2254 -0.7680 2.0883
C -0.3347 1.6879 0.9521
O -0.4736 2.3958 -1.8572
C -1.6221 1.2786 0.2906
N 3.5075 -2.4614 0.0806
C -3.8158 0.3882 0.2900
H 4.4122 -2.1516 -0.2330
H -0.5574 1.8281 2.0086
C 2.6066 -1.4239 0.3365
H -1.1683 -0.1851 -3.0539
C 0.7193 0.6225 0.7575
H -3.8195 -0.7010 0.2371
C 2.7223 -0.2004 -0.3244
H 1.8733 1.7391 -0.6570
C 1.7887 0.8072 -0.1149
H -4.6612 0.6856 0.9051
H 1.4269 -2.5594 1.7277
H -2.0011 -0.8189 -1.6073
H 0.0109 2.6276 0.5251
H 3.5429 -0.0407 -1.0121
S -1.6454 1.5456 -1.5344
C 0.6059 -0.6028 1.4142

Structure: C/N=C(/Cc1ccc(N)cc1)[S@](C)=O